**Reaction thermochemistry (calculated, gas phase, 298.15 K, ±2 kJ/mol)**

reaction	heat of reaction (kJ/mol)	ΔG (kJ/mol)
NCC1CS1 + ClCl (chlorine) ⇌ NCC1SC1Cl + Cl (hydrogen chloride)	-115	-113
Nc1ccc(C2CS2)cc1 + ClCl (chlorine) ⇌ Nc1ccc(C2CS2)c(Cl)c1 + Cl (hydrogen chloride)	-128	-125
O=C(O)C1CS1 + CO (methanol) ⇌ COC(=O)C1CS1 + O (water)	-22	-17
O=C(O)CC1CS1 + CO (methanol) ⇌ COC(=O)CC1CS1 + O (water)	-21	-16
O=CC1CS1 + OO (hydrogen peroxide) ⇌ O=C(O)C1CS1 + O (water)	-359	-354
O=[N+]([O-])C1CS1 + 3 [H][H] (hydrogen) ⇌ NC1CS1 + 2 O (water)	-462	-447